**Calculated conformers (isolated molecules, atoms numbered as in the SMILES, hydrogens last, machine-learned potential, ±0.4 kJ/mol)**

c1ncc2c(n1)[C@@H]1CCOC[C@@H]1C2

| conformer | shape | ΔE (kJ/mol) |
| --- | --- | --- |
| 1 | C5 on C7 axial; C13 on C12 equatorial | 0.00 |
| 2 | differs in other angles | 17.46 |

c1ncc2c(n1)[C@@H]1CCOC[C@H]1C2

| conformer | shape | ΔE (kJ/mol) |
| --- | --- | --- |
| 1 | C5 on C7 equatorial; C13 on C12 equatorial | 0.00 |
| 2 | differs in other angles | 17.92 |